Electron affinities of radicals (computed, isolated molecules, 298.15 K, from a machine-learned potential, ±0.4 kcal/mol):

| radical | anion | electron affinity (kcal/mol) |
| --- | --- | --- |
| O=C(O)[CH]C(=O)Br | O=C(O)[CH-]C(=O)Br | 90.0 |
| [O]C(=O)CC(=O)Br | O=C([O-])CC(=O)Br | 97.0 |